Tautomeric equilibria, calculated (gas phase, 298.15 K, ±0.7 kcal/mol)

tautomer A	tautomer B	ΔH (A to B) (kcal/mol)	ΔG (A to B) (kcal/mol)
Nc1ccc(CC(C(=O)O)C(F)(F)F)cc1	Nc1ccc(CC(=C(O)O)C(F)(F)F)cc1	21.3	21.9